## Effects of one substituent (calculated, gas phase, 298.15 K, from a machine-learned potential, ±2 kJ/mol)

### Deprotonation enthalpy

{"substituent": "4-pyridyl", "molecule": "NCC(Cc1ccncc1)[N+](=O)[O-]", "product": "NC[C-](Cc1ccncc1)[N+](=O)[O-]", "deprotonation_enthalpy_kj_per_mol": 1436.8}
{"substituent": "methylthio", "molecule": "CSCC(CN)[N+](=O)[O-]", "product": "CSC[C-](CN)[N+](=O)[O-]", "deprotonation_enthalpy_kj_per_mol": 1439.2}
{"substituent": "chloromethyl", "molecule": "NCC(CCCl)[N+](=O)[O-]", "product": "NC[C-](CCCl)[N+](=O)[O-]", "deprotonation_enthalpy_kj_per_mol": 1440.1}
{"substituent": "fluoromethyl", "molecule": "NCC(CCF)[N+](=O)[O-]", "product": "NC[C-](CCF)[N+](=O)[O-]", "deprotonation_enthalpy_kj_per_mol": 1446.2}
{"substituent": "cyclopropyl", "molecule": "NCC(CC1CC1)[N+](=O)[O-]", "product": "NC[C-](CC1CC1)[N+](=O)[O-]", "deprotonation_enthalpy_kj_per_mol": 1466.2}
{"substituent": "H", "molecule": "CC(CN)[N+](=O)[O-]", "product": "C[C-](CN)[N+](=O)[O-]", "deprotonation_enthalpy_kj_per_mol": 1476.1}

{"substituent": "formyl", "molecule": "NC(C=O)C(=O)OCC1CC1", "product": "N[C-](C=O)C(=O)OCC1CC1", "deprotonation_enthalpy_kj_per_mol": 1417.5}
{"substituent": "nitro", "molecule": "NC(C(=O)OCC1CC1)[N+](=O)[O-]", "product": "N[C-](C(=O)OCC1CC1)[N+](=O)[O-]", "deprotonation_enthalpy_kj_per_mol": 1422.5}
{"substituent": "carboxy", "molecule": "NC(C(=O)O)C(=O)OCC1CC1", "product": "N[C-](C(=O)O)C(=O)OCC1CC1", "deprotonation_enthalpy_kj_per_mol": 1438.8}
{"substituent": "carbamoyl", "molecule": "NC(=O)C(N)C(=O)OCC1CC1", "product": "NC(=O)[C-](N)C(=O)OCC1CC1", "deprotonation_enthalpy_kj_per_mol": 1446.7}
{"substituent": "ethynyl", "molecule": "C#CC(N)C(=O)OCC1CC1", "product": "C#C[C-](N)C(=O)OCC1CC1", "deprotonation_enthalpy_kj_per_mol": 1475.5}
{"substituent": "vinyl", "molecule": "C=CC(N)C(=O)OCC1CC1", "product": "C=C[C-](N)C(=O)OCC1CC1", "deprotonation_enthalpy_kj_per_mol": 1481.6}
{"substituent": "phenyl", "molecule": "NC(C(=O)OCC1CC1)c1ccccc1", "product": "N[C-](C(=O)OCC1CC1)c1ccccc1", "deprotonation_enthalpy_kj_per_mol": 1482.0}
{"substituent": "acetamido", "molecule": "CC(=O)NC(N)C(=O)OCC1CC1", "product": "CC(=O)N[C-](N)C(=O)OCC1CC1", "deprotonation_enthalpy_kj_per_mol": 1512.0}
{"substituent": "mercapto", "molecule": "NC(S)C(=O)OCC1CC1", "product": "N[C-](S)C(=O)OCC1CC1", "deprotonation_enthalpy_kj_per_mol": 1517.1}
{"substituent": "benzyl", "molecule": "NC(Cc1ccccc1)C(=O)OCC1CC1", "product": "N[C-](Cc1ccccc1)C(=O)OCC1CC1", "deprotonation_enthalpy_kj_per_mol": 1535.3}
{"substituent": "chloro", "molecule": "NC(Cl)C(=O)OCC1CC1", "product": "N[C-](Cl)C(=O)OCC1CC1", "deprotonation_enthalpy_kj_per_mol": 1536.7}
{"substituent": "aminomethyl", "molecule": "NCC(N)C(=O)OCC1CC1", "product": "NC[C-](N)C(=O)OCC1CC1", "deprotonation_enthalpy_kj_per_mol": 1540.7}
{"substituent": "cyclopropyl", "molecule": "NC(C(=O)OCC1CC1)C1CC1", "product": "N[C-](C(=O)OCC1CC1)C1CC1", "deprotonation_enthalpy_kj_per_mol": 1548.5}
{"substituent": "acetoxy", "molecule": "CC(=O)OC(N)C(=O)OCC1CC1", "product": "CC(=O)O[C-](N)C(=O)OCC1CC1", "deprotonation_enthalpy_kj_per_mol": 1549.3}
{"substituent": "H", "molecule": "NCC(=O)OCC1CC1", "product": "N[CH-]C(=O)OCC1CC1", "deprotonation_enthalpy_kj_per_mol": 1550.5}
{"substituent": "methyl", "molecule": "CC(N)C(=O)OCC1CC1", "product": "C[C-](N)C(=O)OCC1CC1", "deprotonation_enthalpy_kj_per_mol": 1553.9}
{"substituent": "amino", "molecule": "NC(N)C(=O)OCC1CC1", "product": "N[C-](N)C(=O)OCC1CC1", "deprotonation_enthalpy_kj_per_mol": 1554.9}
{"substituent": "ethyl", "molecule": "CCC(N)C(=O)OCC1CC1", "product": "CC[C-](N)C(=O)OCC1CC1", "deprotonation_enthalpy_kj_per_mol": 1556.2}
{"substituent": "dimethylamino", "molecule": "CN(C)C(N)C(=O)OCC1CC1", "product": "CN(C)[C-](N)C(=O)OCC1CC1", "deprotonation_enthalpy_kj_per_mol": 1558.0}
{"substituent": "fluoro", "molecule": "NC(F)C(=O)OCC1CC1", "product": "N[C-](F)C(=O)OCC1CC1", "deprotonation_enthalpy_kj_per_mol": 1569.9}

### Proton affinity

{"substituent": "propynyl", "molecule": "CC#CN1C=CNC=C1", "product": "CC#C[NH+]1C=CNC=C1", "proton_affinity_kj_per_mol": 889.7}
{"substituent": "dihydroxyboryl", "molecule": "OB(O)N1C=CNC=C1", "product": "OB(O)[NH+]1C=CNC=C1", "proton_affinity_kj_per_mol": 890.3}
{"substituent": "4-cyanophenyl", "molecule": "N#Cc1ccc(N2C=CNC=C2)cc1", "product": "N#Cc1ccc([NH+]2C=CNC=C2)cc1", "proton_affinity_kj_per_mol": 893.4}
{"substituent": "mercapto", "molecule": "SN1C=CNC=C1", "product": "S[NH+]1C=CNC=C1", "proton_affinity_kj_per_mol": 898.3}
{"substituent": "chloromethyl", "molecule": "ClCN1C=CNC=C1", "product": "ClC[NH+]1C=CNC=C1", "proton_affinity_kj_per_mol": 904.6}
{"substituent": "2-furyl", "molecule": "C1=CN(c2ccco2)C=CN1", "product": "C1=C[NH+](c2ccco2)C=CN1", "proton_affinity_kj_per_mol": 909.2}
{"substituent": "vinyl", "molecule": "C=CN1C=CNC=C1", "product": "C=C[NH+]1C=CNC=C1", "proton_affinity_kj_per_mol": 914.3}
{"substituent": "hydroxy", "molecule": "ON1C=CNC=C1", "product": "O[NH+]1C=CNC=C1", "proton_affinity_kj_per_mol": 926.5}
{"substituent": "oxiranyl", "molecule": "C1=CN(C2CO2)C=CN1", "product": "C1=C[NH+](C2CO2)C=CN1", "proton_affinity_kj_per_mol": 930.9}
{"substituent": "phenyl", "molecule": "C1=CN(c2ccccc2)C=CN1", "product": "C1=C[NH+](c2ccccc2)C=CN1", "proton_affinity_kj_per_mol": 937.5}
{"substituent": "amino", "molecule": "NN1C=CNC=C1", "product": "N[NH+]1C=CNC=C1", "proton_affinity_kj_per_mol": 937.7}
{"substituent": "methoxy", "molecule": "CON1C=CNC=C1", "product": "CO[NH+]1C=CNC=C1", "proton_affinity_kj_per_mol": 939.5}
{"substituent": "dimethylphosphino", "molecule": "CP(C)N1C=CNC=C1", "product": "CP(C)[NH+]1C=CNC=C1", "proton_affinity_kj_per_mol": 944.8}
{"substituent": "4-methylphenyl", "molecule": "Cc1ccc(N2C=CNC=C2)cc1", "product": "Cc1ccc([NH+]2C=CNC=C2)cc1", "proton_affinity_kj_per_mol": 946.8}
{"substituent": "cyclopropyl", "molecule": "C1=CN(C2CC2)C=CN1", "product": "C1=C[NH+](C2CC2)C=CN1", "proton_affinity_kj_per_mol": 948.6}
{"substituent": "carboxymethyl", "molecule": "O=C(O)CN1C=CNC=C1", "product": "O=C(O)C[NH+]1C=CNC=C1", "proton_affinity_kj_per_mol": 951.9}
{"substituent": "dimethylamino", "molecule": "CN(C)N1C=CNC=C1", "product": "CN(C)[NH+]1C=CNC=C1", "proton_affinity_kj_per_mol": 958.8}
{"substituent": "allyl", "molecule": "C=CCN1C=CNC=C1", "product": "C=CC[NH+]1C=CNC=C1", "proton_affinity_kj_per_mol": 960.1}
{"substituent": "4-aminophenyl", "molecule": "Nc1ccc(N2C=CNC=C2)cc1", "product": "Nc1ccc([NH+]2C=CNC=C2)cc1", "proton_affinity_kj_per_mol": 964.8}
{"substituent": "isopropyl", "molecule": "CC(C)N1C=CNC=C1", "product": "CC(C)[NH+]1C=CNC=C1", "proton_affinity_kj_per_mol": 970.6}